## Calculated bonds broken and formed (isolated molecules, 298.15 K, bond dissociation enthalpies in kcal/mol, ±0.5 kcal/mol)

C=CCC1CCC1=O + OO -> C=CCO + O=C1CCC1O; broken C-C in C=CCC1CCC1=O 69.0, O-O in OO 50.1; formed C-O in C=CCO 79.2, C-O in O=C1CCC1O 88.0; ΔH 119.1 - 167.2 = -48.1 kcal/mol